# Calculated geometry (isolated molecules, Å, at the energy minimum)

## C=CO[C@H](/C=C/c1ccccc1)CO, C12H14O2

28
C=CO[C@H](/C=C/c1ccccc1)CO C12H14O2
H -3.6855 -0.3961 2.7171
H 3.8670 2.4924 -0.7826
H 2.6077 2.0112 1.1435
O 1.6075 2.3517 -1.2160
C 2.9289 1.2907 0.3843
H 3.1570 0.3485 0.8773
C -3.0166 -1.0123 2.1328
C 0.3027 1.3890 -3.0138
H 0.6757 -1.3569 -0.5623
H 0.8667 3.4075 -2.7496
O 4.1049 1.7187 -0.2648
H -2.5744 -4.2232 1.1516
H -0.2088 1.6096 -3.9368
C 0.1192 -0.6510 0.0488
H 0.2916 0.3743 -2.6529
C 1.7912 1.0746 -0.5988
H 2.1090 0.3537 -1.3579
H 0.0370 1.3661 0.6833
H -0.6323 -3.1931 0.0343
C 0.8969 2.3950 -2.3731
H -4.1131 -2.8251 2.4984
C -2.3963 -3.1621 1.2541
C -3.2587 -2.3789 2.0102
C -1.3018 -2.5804 0.6242
H -1.7557 0.6288 1.6072
C -1.9232 -0.4344 1.5059
C -1.0465 -1.2120 0.7404
C 0.5499 0.6136 0.0951

Rotational constants (GHz): 1.393, 0.291, 0.270

## C=CO[C@H](/C=C\c1ccccc1)CO, C12H14O2

28
C=CO[C@H](/C=C\c1ccccc1)CO C12H14O2
H 2.7671 2.0029 1.2754
H 2.1367 -3.1317 1.1555
C -1.5000 2.0905 -0.8810
C -0.9841 -0.1714 -1.5081
H -0.8793 -1.2173 -1.2563
H -2.2225 0.9078 1.4465
H -1.7622 2.8146 -0.1205
O 1.3971 -3.4132 0.6104
C -1.2988 0.7558 -0.5105
H 0.8513 -0.8681 0.1234
H -0.0352 -3.0342 2.0646
C -0.8404 0.2314 -2.8315
H -1.5000 3.5318 -2.4653
H 1.3115 1.2133 0.4504
H -0.5992 -0.5004 -3.5893
C 2.3101 0.1124 1.9797
C 0.2693 -2.7011 1.0672
H 3.1056 0.1011 2.7108
C -1.0155 1.5651 -3.1804
H -0.9028 1.8768 -4.2090
C 2.1036 1.1583 1.1802
C -1.4358 0.3910 0.9084
C 0.5290 -1.2063 1.1098
O 1.6210 -1.0589 2.0259
H -0.5447 -2.9097 0.3755
C -0.6604 -0.4474 1.6070
C -1.3516 2.4945 -2.2006
H -0.8698 -0.5876 2.6616

Rotational constants (GHz): 1.106, 0.422, 0.376

## C=CO[C@H](/C=C\c1ccco1)NC(C)=O, C11H13NO3

28
C=CO[C@H](/C=C\c1ccco1)NC(C)=O C11H13NO3
H -4.6089 0.1086 -2.2532
C 3.6874 0.1079 -0.5530
C -0.8674 -0.7312 -0.0610
H -0.3281 -0.5298 -0.9877
H -0.5510 2.6177 2.1026
C -0.2474 -1.8456 0.7194
O -2.1878 -1.1511 -0.3612
C 2.2870 -0.1009 -0.3770
H -4.7345 -1.2095 -0.9445
H -0.0984 3.6754 0.7445
H 5.3383 -1.1787 0.2290
H 1.3888 -2.8862 1.4761
C -0.6509 1.7226 0.1297
H -2.2116 0.3421 -1.8076
C 2.1562 -1.2468 0.3586
H 1.5005 0.5295 -0.7533
C 4.3070 -0.9145 0.0865
H -1.0732 0.4465 1.6738
C 1.0686 -2.0378 0.8857
H 4.1631 0.9124 -1.0844
C -2.8355 -0.3677 -1.2775
O 3.3992 -1.7481 0.6473
H -0.9463 -2.5375 1.1686
C -4.1392 -0.4987 -1.4971
O -0.3900 1.8608 -1.0538
C -0.7723 2.8907 1.0729
N -0.8615 0.4993 0.6930
H -1.7921 3.2705 1.0236

Rotational constants (GHz): 0.965, 0.365, 0.302

## C=CO[C@H](/C=C/c1ccco1)OC, C10H12O3

25
C=CO[C@H](/C=C/c1ccco1)OC C10H12O3
C -3.1874 1.4855 0.1278
O -1.9494 0.8265 0.3440
H 4.1089 -2.3545 3.0000
C -0.9290 1.3290 -0.4528
C 2.1026 -1.4767 2.4676
C 3.4996 -1.7524 2.3505
C 0.5262 -0.0744 1.0179
C -1.3221 -0.1668 -2.2227
H 1.4237 -1.8252 3.2257
O -1.1940 1.1381 -1.8389
H -3.0848 2.5605 0.2939
O 2.8841 -0.4294 0.6584
H 4.8680 -1.0009 0.7537
C 3.9157 -1.0942 1.2413
C 1.7771 -0.6699 1.4178
H -0.3250 -0.2935 1.6472
H -1.1382 -0.9038 -1.4524
H -0.8804 2.4193 -0.3668
H -1.8408 0.2677 -4.2151
C -1.6572 -0.4892 -3.4677
C 0.3724 0.7078 -0.0554
H -3.8881 1.0730 0.8464
H 1.2114 0.9401 -0.6981
H -3.5517 1.3121 -0.8841
H -1.7419 -1.5288 -3.7382

Rotational constants (GHz): 1.593, 0.366, 0.323

## C=CO[C@H](/C=C\c1ccco1)OC, C10H12O3

25
C=CO[C@H](/C=C\c1ccco1)OC C10H12O3
C 3.6448 -0.2593 -1.1215
C 0.6470 -1.8253 -0.1014
H -0.6035 0.5904 -0.0550
O -0.8817 0.1422 1.9223
H 3.8268 1.6420 -0.0858
H 4.4957 -0.4097 -1.7593
C 2.0284 0.3392 0.2848
H -3.9595 0.2182 -0.9902
H -2.6284 0.1632 -2.9954
C -1.0958 -0.1554 0.5847
H -0.8912 1.6440 3.2697
H 0.8974 -2.8512 -0.3385
C -2.8918 0.0601 -0.9441
O 2.7230 -1.2539 -1.1184
H -0.6603 2.1779 1.5874
C 3.2757 0.7403 -0.2833
H -1.3247 -2.3268 0.4143
O -2.4971 -0.0771 0.3475
C 1.7280 -0.8767 -0.2587
H -2.2707 1.6715 2.1465
H 1.4550 0.8466 1.0396
C -1.2020 1.4880 2.2417
H -1.0784 -0.1704 -2.0420
C -0.5967 -1.5357 0.3003
C -2.1400 0.0180 -2.0453

Rotational constants (GHz): 1.288, 0.501, 0.431

## C=CO[C@H](/C=C\c1ccco1)OC(C)=O, C11H12O4

27
C=CO[C@H](/C=C\c1ccco1)OC(C)=O C11H12O4
C -2.4373 2.6578 0.8936
H 1.7634 -2.2096 0.9516
C -1.8338 1.4730 0.5854
H -3.4934 2.8564 0.8462
O 0.3976 -0.5507 -1.0973
H 2.1546 -0.0388 -2.9210
C -2.3814 0.2183 0.1336
C 2.0723 0.7086 -2.1349
H 3.0348 1.1730 -1.9534
H 0.9099 -4.9401 -0.2030
H 2.4895 -4.5414 0.6976
H -2.2840 -1.7853 -0.4665
C 1.1584 -2.9619 0.4626
C 1.5377 -4.2243 0.3049
C -1.3978 3.5535 1.2872
C -0.2418 2.8512 1.1892
C 1.5838 0.0600 -0.8763
H 0.1604 -0.7088 0.9325
O 2.1545 0.0759 0.1831
H -3.4524 0.2383 -0.0181
C -0.2594 -1.1506 0.0319
O -0.4857 1.5856 0.7616
H 1.3480 1.4526 -2.4609
H 0.7894 3.0877 1.3764
O -0.0623 -2.5324 0.0112
H -1.4953 4.5774 1.6002
C -1.7297 -0.9256 -0.1175

Rotational constants (GHz): 1.012, 0.403, 0.334